Calculated electron affinities of radicals (gas phase, 298.15 K, machine-learned potential, ±0.03 eV)

radical,anion,electron affinity (eV)
[O]N=CC(CCc1cc[nH]c1)c1nncs1,[O-]N=CC(CCc1cc[nH]c1)c1nncs1,1.959
ON=CC(CCC1=C[N]C=C1)c1nncs1,ON=CC(CCc1cc[n-]c1)c1nncs1,2.624
[O]N=CC(Sc1nnco1)C(O)c1ccncc1,[O-]N=CC(Sc1nnco1)C(O)c1ccncc1,2.738
[O]C(c1ccncc1)C(C=NO)Sc1nnco1,[O-]C(c1ccncc1)C(C=NO)Sc1nnco1,3.334
[O]N=CC(c1cnnnc1)c1cccnn1,[O-]N=CC(c1cnnnc1)c1cccnn1,2.706
[O]N=CC1(C(F)(F)F)CCc2nnsc2CC1OC(F)(F)F,[O-]N=CC1(C(F)(F)F)CCc2nnsc2CC1OC(F)(F)F,2.645
[O]N=CC12CCCCC1CCCO2,[O-]N=CC12CCCCC1CCCO2,1.734